Calculated positions (Å), molecules relaxed and distorted. Atoms in the order of the SMILES, hydrogens last

# Fc1cc(OC(F)(F)F)[nH]n1

Relaxed:
13
positions
F 1.371 0.573 -3.029
C 1.136 0.575 -1.731
C 0.074 -0.099 -1.098
C 0.289 0.228 0.217
O -0.338 -0.065 1.392
C -1.449 -0.845 1.329
F -2.403 -0.291 0.592
F -1.886 -0.992 2.559
F -1.186 -2.042 0.818
N 1.374 1.013 0.293
N 1.925 1.242 -0.927
H -0.699 -0.701 -1.535
H 1.791 1.403 1.117

1.400 eV higher:
13
positions
F 1.405 0.571 -3.049
C 1.127 0.603 -1.666
C 0.164 -0.089 -1.146
C 0.240 0.162 0.199
O -0.339 -0.103 1.330
C -1.443 -0.835 1.319
F -2.387 -0.295 0.631
F -1.927 -1.013 2.531
F -1.171 -1.992 0.754
N 1.410 1.034 0.263
N 1.883 1.225 -0.880
H -0.660 -0.624 -1.489
H 1.809 1.484 1.073

# C=C/C=C(\C(=C)C)C(=O)CC=C

Relaxed:
26
positions
C 0.339 -3.066 -1.395
C 0.041 -2.279 -0.351
C 0.268 -0.848 -0.382
C -0.056 0.033 0.591
C -0.756 -0.355 1.842
C -1.975 -0.899 1.797
C -0.030 -0.112 3.134
C 0.250 1.481 0.425
O -0.189 2.296 1.215
C 1.075 1.967 -0.760
C 0.190 2.246 -1.941
C 0.381 1.746 -3.159
H 0.747 -2.652 -2.308
H 0.177 -4.132 -1.360
H -0.376 -2.706 0.550
H 0.743 -0.475 -1.281
H -2.490 -1.182 2.705
H -2.488 -1.053 0.858
H 0.916 -0.655 3.149
H -0.632 -0.440 3.979
H 0.191 0.948 3.250
H 1.539 2.894 -0.424
H 1.859 1.263 -1.031
H -0.649 2.907 -1.754
H -0.284 1.987 -3.975
H 1.212 1.085 -3.374

1.001 eV higher:
26
positions
C 0.339 -3.066 -1.395
C 0.041 -2.279 -0.351
C 0.268 -0.848 -0.382
C -0.056 0.033 0.591
C -0.756 -0.355 1.842
C -1.975 -0.899 1.797
C -0.030 -0.112 3.134
C 0.250 1.481 0.425
O -0.189 2.296 1.215
C 1.075 1.967 -0.760
C 0.190 2.246 -1.941
C 0.381 1.746 -3.159
H 0.747 -2.652 -2.308
H 0.177 -4.132 -1.360
H -0.376 -2.706 0.550
H 0.743 -0.475 -1.281
H -2.490 -1.182 2.705
H -2.488 -1.053 0.858
H 0.916 -0.655 3.149
H -0.813 -0.539 4.232
H 0.191 0.948 3.250
H 1.539 2.894 -0.424
H 1.859 1.263 -1.031
H -0.649 2.907 -1.754
H -0.284 1.987 -3.975
H 1.212 1.085 -3.374

# C=C[C@H](C=O)CP(C)C

1.718 eV higher:
22
positions
C -2.483 -0.168 1.756
C -1.142 -0.484 1.710
C -0.516 -1.066 0.376
C -0.459 -2.558 0.564
O 0.468 -3.266 0.422
C 0.777 -0.541 -0.093
P 0.870 1.317 -0.031
C 2.481 1.473 -0.939
C -0.300 1.613 -1.548
H -3.027 -0.255 0.921
H -2.759 0.263 2.786
H -0.388 -0.510 2.485
H -1.328 -0.902 -0.309
H -1.467 -3.069 0.737
H 1.553 -0.831 0.760
H 1.059 -0.958 -0.931
H 3.175 1.244 -0.257
H 2.626 2.600 -1.232
H 2.543 0.940 -1.827
H -0.179 2.586 -1.875
H -1.274 1.428 -1.171
H -0.034 0.934 -2.351

Relaxed:
22
positions
C -2.376 -0.142 1.849
C -1.105 -0.501 1.670
C -0.563 -1.070 0.387
C -0.515 -2.581 0.544
O 0.491 -3.243 0.502
C 0.797 -0.506 -0.002
P 0.824 1.337 -0.094
C 2.433 1.526 -0.958
C -0.303 1.583 -1.525
H -3.096 -0.206 1.044
H -2.723 0.237 2.799
H -0.398 -0.421 2.489
H -1.301 -0.880 -0.400
H -1.498 -3.052 0.726
H 1.536 -0.813 0.741
H 1.113 -0.937 -0.956
H 3.239 1.217 -0.293
H 2.590 2.573 -1.214
H 2.478 0.926 -1.870
H -0.227 2.617 -1.863
H -1.336 1.413 -1.221
H -0.059 0.920 -2.358

# CC(=O)CC(=O)O/N=C/C(=O)O

0.417 eV higher:
19
positions
C 2.453 1.226 -0.285
C 1.457 0.243 0.375
O 1.490 -0.917 0.237
C 0.436 0.895 1.255
C -0.603 1.732 0.433
O -0.651 2.925 0.347
O -1.572 0.988 -0.208
N -1.305 -0.385 -0.129
C -2.115 -1.066 -0.811
C -1.884 -2.569 -0.772
O -2.668 -3.323 -1.171
O -0.720 -2.935 -0.238
H 3.012 0.633 -1.057
H 3.134 1.581 0.425
H 1.921 2.072 -0.727
H 0.933 1.693 1.849
H -0.080 0.235 1.885
H -3.008 -0.702 -1.292
H -0.179 -2.224 0.030

Relaxed:
19
positions
C 2.449 1.184 -0.302
C 1.463 0.269 0.361
O 1.503 -0.934 0.236
C 0.413 0.947 1.244
C -0.615 1.718 0.445
O -0.660 2.905 0.343
O -1.580 0.984 -0.215
N -1.309 -0.379 -0.147
C -2.141 -1.090 -0.789
C -1.878 -2.565 -0.773
O -2.690 -3.335 -1.209
O -0.715 -2.953 -0.256
H 3.014 0.643 -1.053
H 3.130 1.574 0.456
H 1.942 2.042 -0.744
H 0.907 1.696 1.862
H -0.062 0.192 1.860
H -3.003 -0.709 -1.322
H -0.168 -2.191 0.005

# CC(=O)C[C@H](O)C(=O)C[S@@](C)=O

0.289 eV higher:
24
positions
C 1.403 -1.884 2.945
C 1.051 -1.256 1.627
O 0.252 -1.759 0.866
C 1.762 0.031 1.271
C 0.920 0.766 0.293
O -0.204 1.284 0.877
C 0.760 0.039 -1.015
O 1.703 -0.346 -1.668
C -0.666 -0.184 -1.481
S -1.216 1.282 -2.392
C -2.938 0.805 -2.508
O -1.162 2.420 -1.425
H 0.968 -2.875 3.017
H 2.485 -1.933 3.065
H 1.018 -1.252 3.747
H 1.942 0.626 2.166
H 2.735 -0.240 0.852
H 1.598 1.703 -0.046
H -0.653 1.876 0.251
H -1.332 -0.334 -0.636
H -0.681 -1.026 -2.169
H -3.456 1.615 -3.014
H -3.017 -0.112 -3.090
H -3.331 0.670 -1.503

Relaxed:
24
positions
C 1.403 -1.884 2.945
C 1.051 -1.256 1.627
O 0.252 -1.759 0.866
C 1.762 0.031 1.271
C 0.981 0.851 0.262
O -0.204 1.284 0.877
C 0.760 0.039 -1.015
O 1.703 -0.346 -1.668
C -0.666 -0.184 -1.481
S -1.216 1.282 -2.392
C -2.938 0.805 -2.508
O -1.162 2.420 -1.425
H 0.968 -2.875 3.017
H 2.485 -1.933 3.065
H 1.018 -1.252 3.747
H 1.942 0.626 2.166
H 2.735 -0.240 0.852
H 1.598 1.703 -0.046
H -0.653 1.876 0.251
H -1.332 -0.334 -0.636
H -0.681 -1.026 -2.169
H -3.456 1.615 -3.014
H -3.017 -0.112 -3.090
H -3.331 0.670 -1.503

# CSc1cc(-c2ccccc2)no1

Relaxed:
22
positions
C -0.759 -1.898 4.486
S 0.573 -2.277 3.333
C 0.145 -1.227 2.018
C 0.751 -1.009 0.823
C -0.086 -0.045 0.195
C 0.075 0.569 -1.131
C -0.848 1.509 -1.594
C -0.692 2.080 -2.848
C 0.386 1.722 -3.655
C 1.308 0.789 -3.198
C 1.154 0.215 -1.942
N -1.104 0.282 0.956
O -0.960 -0.474 2.127
H -0.736 -0.851 4.767
H -1.722 -2.152 4.056
H -0.570 -2.519 5.359
H 1.651 -1.465 0.456
H -1.682 1.784 -0.963
H -1.410 2.807 -3.200
H 0.504 2.167 -4.633
H 2.148 0.506 -3.817
H 1.876 -0.510 -1.594

1.827 eV higher:
22
positions
C -0.695 -1.860 4.428
S 0.605 -2.323 3.352
C 0.188 -1.245 2.021
C 0.747 -1.011 0.735
C -0.114 -0.035 0.196
C 0.078 0.598 -1.090
C -0.833 1.468 -1.503
C -0.703 2.155 -2.850
C 0.426 1.691 -3.657
C 1.293 0.794 -3.186
C 1.205 0.166 -1.927
N -1.097 0.289 0.906
O -0.967 -0.494 2.175
H -0.730 -0.802 4.771
H -1.755 -2.141 4.005
H -0.592 -2.449 5.310
H 1.715 -1.477 0.504
H -1.676 1.779 -1.005
H -1.361 2.817 -3.210
H 0.490 2.138 -4.597
H 2.195 0.538 -3.828
H 1.932 -0.503 -1.630